## Computed effects of one substituent (gas phase, 298.15 K, from a machine-learned potential, ±0.6 kcal/mol)

### Addition of methanol to the carbonyl group with CO

substituent: molecule, product, reaction enthalpy (kcal/mol)
4-methoxyphenyl: C#CCC(C=O)c1ccc(OC)cc1, C#CCC(c1ccc(OC)cc1)C(O)OC, -13.2
fluoromethyl: C#CCC(C=O)CF, C#CCC(CF)C(O)OC, -13.9
H: C#CCCC=O, C#CCCC(O)OC, -12.5
methoxymethyl: C#CCC(C=O)COC, C#CCC(COC)C(O)OC, -12.5
amino: C#CCC(N)C=O, C#CCC(N)C(O)OC, -16.3

### Bond dissociation enthalpy

substituent: molecule, product, bond dissociation enthalpy (kcal/mol)
4-methoxyphenyl: COc1ccc(C(=C=O)CC2CCC2)cc1, COc1ccc(C(=C=O)[CH]C2CCC2)cc1 + [H], 88.8
carboxy: O=C=C(CC1CCC1)C(=O)O, O=C=C([CH]C1CCC1)C(=O)O + [H], 92.5
methylsulfonyl: CS(=O)(=O)C(=C=O)CC1CCC1, CS(=O)(=O)C(=C=O)[CH]C1CCC1 + [H], 91.0
methoxy: COC(=C=O)CC1CCC1, COC(=C=O)[CH]C1CCC1 + [H], 78.1
H: O=C=CCC1CCC1, O=C=C[CH]C1CCC1 + [H], 88.3

cyano: N#CCOC(=O)c1cccc(O)c1, N#CCOC(=O)c1cc[c]c(O)c1 + [H], 114.0
methoxy: COCOC(=O)c1cccc(O)c1, COCOC(=O)c1cc[c]c(O)c1 + [H], 114.3
aminomethyl: NCCOC(=O)c1cccc(O)c1, NCCOC(=O)c1cc[c]c(O)c1 + [H], 113.9
cyclopropyl: O=C(OCC1CC1)c1cccc(O)c1, O=C(OCC1CC1)c1cc[c]c(O)c1 + [H], 113.8
fluoro: O=C(OCF)c1cccc(O)c1, O=C(OCF)c1cc[c]c(O)c1 + [H], 114.0